Electron affinities of radicals, calculated (isolated molecules, 298.15 K, machine-learned potential, ±0.02 eV):

radical: anion, electron affinity (eV)
N#C[CH]Cc1ccc(Cl)cc1: N#C[CH-]Cc1ccc(Cl)cc1, 1.768